## Enthalpies of isomers of C11H12N2O (calculated, isolated molecules, 298.15 K, machine-learned potential, ±0.01 eV)

isomer,relative enthalpy (eV)
N#C[C@@H](Cc1ccc(N)cc1)[C@@H]1CO1,0.009
N#C[C@@H](Cc1ccc(N)cc1)[C@H]1CO1,0.000